Electron affinities of radicals, computed (isolated molecules, 298.15 K, from a machine-learned potential, ±2 kJ/mol):

radical: anion; electron affinity (kJ/mol)
[CH2]C(=O)NC(CC(=O)OC)N=O: [CH2-]C(=O)NC(CC(=O)OC)N=O; 188
COC(=O)[CH]CN=O: COC(=O)[CH-]CN=O; 215